**Bond strengths, calculated (isolated molecules, 298.15 K, ±2 kJ/mol)**

C=CCC(N)CN(C)C

{"bond": "C-H", "radicals_formed": "[CH]=CCC(N)CN(C)C + hydrogen atom, [H]", "bond_dissociation_enthalpy_kj_per_mol": 464}
{"bond": "C-H", "radicals_formed": "C=[C]CC(N)CN(C)C + hydrogen atom, [H]", "bond_dissociation_enthalpy_kj_per_mol": 450}
{"bond": "C-C", "radicals_formed": "vinyl radical, [CH]=C + [CH2]C(N)CN(C)C", "bond_dissociation_enthalpy_kj_per_mol": 422}
{"bond": "N-H", "radicals_formed": "C=CCC([NH])CN(C)C + hydrogen atom, [H]", "bond_dissociation_enthalpy_kj_per_mol": 422}
{"bond": "C-H", "radicals_formed": "C=CCC(N)[CH]N(C)C + hydrogen atom, [H]", "bond_dissociation_enthalpy_kj_per_mol": 391}
{"bond": "C-H", "radicals_formed": "[CH2]N(C)CC(N)CC=C + hydrogen atom, [H]", "bond_dissociation_enthalpy_kj_per_mol": 390}
{"bond": "C-H", "radicals_formed": "C=CC[C](N)CN(C)C + hydrogen atom, [H]", "bond_dissociation_enthalpy_kj_per_mol": 377}
{"bond": "C-N", "radicals_formed": "C=CC[CH]CN(C)C + amino radical, [NH2]", "bond_dissociation_enthalpy_kj_per_mol": 365}
{"bond": "C-H", "radicals_formed": "C=C[CH]C(N)CN(C)C + hydrogen atom, [H]", "bond_dissociation_enthalpy_kj_per_mol": 364}
{"bond": "C-N", "radicals_formed": "[CH2]C(N)CC=C + C[N]C", "bond_dissociation_enthalpy_kj_per_mol": 340}
{"bond": "C-N", "radicals_formed": "C=CCC(N)C[N]C + methyl radical, [CH3]", "bond_dissociation_enthalpy_kj_per_mol": 325}
{"bond": "C-C", "radicals_formed": "C=CC[CH]N + [CH2]N(C)C", "bond_dissociation_enthalpy_kj_per_mol": 313}
{"bond": "C-C", "radicals_formed": "allyl radical, [CH2]C=C + CN(C)C[CH]N", "bond_dissociation_enthalpy_kj_per_mol": 280}

CC(=O)NC(CCl)C(=O)NCC(=O)O

{"bond": "O-H", "radicals_formed": "CC(=O)NC(CCl)C(=O)NCC([O])=O + hydrogen atom, [H]", "bond_dissociation_enthalpy_kj_per_mol": 463}
{"bond": "C-O", "radicals_formed": "CC(=O)NC(CCl)C(=O)NC[C]=O + hydroxyl radical, [OH]", "bond_dissociation_enthalpy_kj_per_mol": 461}
{"bond": "N-H", "radicals_formed": "CC(=O)NC(CCl)C(=O)[N]CC(=O)O + hydrogen atom, [H]", "bond_dissociation_enthalpy_kj_per_mol": 460}
{"bond": "N-H", "radicals_formed": "CC(=O)[N]C(CCl)C(=O)NCC(=O)O + hydrogen atom, [H]", "bond_dissociation_enthalpy_kj_per_mol": 459}
{"bond": "C-N", "radicals_formed": "CC(=O)NC([C]=O)CCl + [NH]CC(=O)O", "bond_dissociation_enthalpy_kj_per_mol": 419}
{"bond": "C-H", "radicals_formed": "[CH2]C(=O)NC(CCl)C(=O)NCC(=O)O + hydrogen atom, [H]", "bond_dissociation_enthalpy_kj_per_mol": 414}
{"bond": "C-H", "radicals_formed": "CC(=O)NC([CH]Cl)C(=O)NCC(=O)O + hydrogen atom, [H]", "bond_dissociation_enthalpy_kj_per_mol": 407}
{"bond": "C-N", "radicals_formed": "acetyl radical, C[C]=O + [NH]C(CCl)C(=O)NCC(=O)O", "bond_dissociation_enthalpy_kj_per_mol": 404}
{"bond": "C-N", "radicals_formed": "CC(=O)NC(CCl)C([NH])=O + [CH2]C(=O)O", "bond_dissociation_enthalpy_kj_per_mol": 394}
{"bond": "C-N", "radicals_formed": "CC([NH])=O + O=C(O)CNC(=O)[CH]CCl", "bond_dissociation_enthalpy_kj_per_mol": 387}
{"bond": "C-H", "radicals_formed": "CC(=O)N[C](CCl)C(=O)NCC(=O)O + hydrogen atom, [H]", "bond_dissociation_enthalpy_kj_per_mol": 379}
{"bond": "C-C", "radicals_formed": "methyl radical, [CH3] + O=[C]NC(CCl)C(=O)NCC(=O)O", "bond_dissociation_enthalpy_kj_per_mol": 375}
{"bond": "C-H", "radicals_formed": "CC(=O)NC(CCl)C(=O)N[CH]C(=O)O + hydrogen atom, [H]", "bond_dissociation_enthalpy_kj_per_mol": 356}
{"bond": "C-C", "radicals_formed": "[CH2]NC(=O)C(CCl)NC(C)=O + O=[C]O", "bond_dissociation_enthalpy_kj_per_mol": 355}
{"bond": "C-Cl", "radicals_formed": "[CH2]C(NC(C)=O)C(=O)NCC(=O)O + chlorine atom, [Cl]", "bond_dissociation_enthalpy_kj_per_mol": 350}
{"bond": "C-C", "radicals_formed": "CC(=O)N[CH]CCl + O=[C]NCC(=O)O", "bond_dissociation_enthalpy_kj_per_mol": 343}
{"bond": "C-C", "radicals_formed": "CC(=O)N[CH]C(=O)NCC(=O)O + [CH2]Cl", "bond_dissociation_enthalpy_kj_per_mol": 312}

CC#CC(C)OC(C)=O

{"bond": "C-C", "radicals_formed": "methyl radical, [CH3] + [C]#CC(C)OC(C)=O", "bond_dissociation_enthalpy_kj_per_mol": 528}
{"bond": "C-C", "radicals_formed": "[C]#CC + C[CH]OC(C)=O", "bond_dissociation_enthalpy_kj_per_mol": 503}
{"bond": "C-H", "radicals_formed": "[CH2]C(C#CC)OC(C)=O + hydrogen atom, [H]", "bond_dissociation_enthalpy_kj_per_mol": 432}
{"bond": "C-O", "radicals_formed": "CC#CC(C)[O] + acetyl radical, C[C]=O", "bond_dissociation_enthalpy_kj_per_mol": 422}
{"bond": "C-H", "radicals_formed": "[CH2]C(=O)OC(C)C#CC + hydrogen atom, [H]", "bond_dissociation_enthalpy_kj_per_mol": 412}
{"bond": "C-C", "radicals_formed": "CC#CC(C)O[C]=O + methyl radical, [CH3]", "bond_dissociation_enthalpy_kj_per_mol": 392}
{"bond": "C-H", "radicals_formed": "[CH2]C#CC(C)OC(C)=O + hydrogen atom, [H]", "bond_dissociation_enthalpy_kj_per_mol": 382}
{"bond": "C-H", "radicals_formed": "CC#C[C](C)OC(C)=O + hydrogen atom, [H]", "bond_dissociation_enthalpy_kj_per_mol": 373}
{"bond": "C-C", "radicals_formed": "CC#C[CH]OC(C)=O + methyl radical, [CH3]", "bond_dissociation_enthalpy_kj_per_mol": 330}
{"bond": "C-O", "radicals_formed": "CC#C[CH]C + CC([O])=O", "bond_dissociation_enthalpy_kj_per_mol": 319}

COC(=O)ONc1nc(C(N)=O)ns1

{"bond": "N-H", "radicals_formed": "COC(=O)ONc1nc(C([NH])=O)ns1 + hydrogen atom, [H]", "bond_dissociation_enthalpy_kj_per_mol": 484}
{"bond": "C-O", "radicals_formed": "methoxy radical, C[O] + NC(=O)c1nsc(NO[C]=O)n1", "bond_dissociation_enthalpy_kj_per_mol": 434}
{"bond": "C-N", "radicals_formed": "COC(=O)ONc1nc([C]=O)ns1 + amino radical, [NH2]", "bond_dissociation_enthalpy_kj_per_mol": 431}
{"bond": "C-H", "radicals_formed": "[CH2]OC(=O)ONc1nc(C(N)=O)ns1 + hydrogen atom, [H]", "bond_dissociation_enthalpy_kj_per_mol": 423}
{"bond": "C-C", "radicals_formed": "COC(=O)ONc1n[c]ns1 + N[C]=O", "bond_dissociation_enthalpy_kj_per_mol": 420}
{"bond": "C-N", "radicals_formed": "COC(=O)O[NH] + NC(=O)c1n[c]sn1", "bond_dissociation_enthalpy_kj_per_mol": 380}
{"bond": "C-O", "radicals_formed": "methyl radical, [CH3] + NC(=O)c1nsc(NOC([O])=O)n1", "bond_dissociation_enthalpy_kj_per_mol": 379}
{"bond": "N-H", "radicals_formed": "COC(=O)O[N]c1nc(C(N)=O)ns1 + hydrogen atom, [H]", "bond_dissociation_enthalpy_kj_per_mol": 353}
{"bond": "C-O", "radicals_formed": "CO[C]=O + NC(=O)c1nsc(N[O])n1", "bond_dissociation_enthalpy_kj_per_mol": 283}
{"bond": "N-O", "radicals_formed": "COC([O])=O + [NH]c1nc(C(N)=O)ns1", "bond_dissociation_enthalpy_kj_per_mol": 181}